## Calculated electron affinities of radicals (gas phase, 298.15 K, machine-learned potential, ±0.5 kcal/mol)

radical: anion, electron affinity (kcal/mol)
CSc1cscc1C[O]: CSc1cscc1C[O-], 54.7